Bonds broken and formed, calculated (isolated molecules, 298.15 K, bond dissociation enthalpies in kJ/mol, ±3 kJ/mol):

N#Cc1ccc(C2NC(=O)NC2=O)cc1 + Cl (hydrogen chloride) → N#Cc1ccc(C2(Cl)NC(=O)NC2=O)cc1 + [H][H] (hydrogen); broken C-H in N#Cc1ccc(C2NC(=O)NC2=O)cc1 314, Cl-H in Cl (hydrogen chloride) 431; formed C-Cl in N#Cc1ccc(C2(Cl)NC(=O)NC2=O)cc1 240, H-H in [H][H] (hydrogen) 435; ΔH 745 - 675 = 70 kJ/mol

CS(=O)C=CC(O)c1ccc(N)cc1 + Cl (hydrogen chloride) → Nc1ccc(Cl)cc1 + CS(=O)C=CCO; broken C-C in CS(=O)C=CC(O)c1ccc(N)cc1 356, Cl-H in Cl (hydrogen chloride) 431; formed C-Cl in Nc1ccc(Cl)cc1 409, C-H in CS(=O)C=CCO 333; ΔH 787 - 742 = 45 kJ/mol